**Computed conformers (isolated molecules, atoms numbered as in the SMILES, hydrogens last, ±0.4 kJ/mol)**

COC(=O)OC(=O)[C@@H]1CCCC[C@H](N(C)CP(C)C)N1:

| conformer | shape | ΔE (kJ/mol) |
| --- | --- | --- |
| 1 | C1-O2-C3-O4 5°; O2-C3-O5-C6 -167°; C3-O5-C6-O7 -144°; O5-C6-C8-C9 176°; C12-C13-N14-C15 -62° | 0.00 |
| 2 | C1-O2-C3-O4 4°; O2-C3-O5-C6 88°; C3-O5-C6-O7 -3°; O5-C6-C8-C9 -78°; C12-C13-N14-C15 170° | 3.09 |
| 3 | C1-O2-C3-O4 1°; O2-C3-O5-C6 33°; C3-O5-C6-O7 -138°; O5-C6-C8-C9 147°; C12-C13-N14-C15 165° | 5.13 |
| 4 | C1-O2-C3-O4 1°; O2-C3-O5-C6 -139°; C3-O5-C6-O7 19°; O5-C6-C8-C9 -67°; C12-C13-N14-C15 45° | 6.51 |
| 5 | C1-O2-C3-O4 1°; O2-C3-O5-C6 -147°; C3-O5-C6-O7 25°; O5-C6-C8-C9 179°; C12-C13-N14-C15 -49° | 9.00 |

COC(=O)OC(=O)[C@@H]1Cc2nc(NC(C)=O)sc2O1:

| conformer | shape | ΔE (kJ/mol) |
| --- | --- | --- |
| 1 | C1-O2-C3-O4 0°; O2-C3-O5-C6 -158°; C3-O5-C6-O7 -140°; O5-C6-C8-C9 140°; N11-C12-N13-C14 179° | 0.00 |
| 2 | C1-O2-C3-O4 3°; O2-C3-O5-C6 85°; C3-O5-C6-O7 -2°; O5-C6-C8-C9 -76°; N11-C12-N13-C14 178° | 4.62 |
| 3 | C1-O2-C3-O4 3°; O2-C3-O5-C6 82°; C3-O5-C6-O7 2°; O5-C6-C8-C9 129°; N11-C12-N13-C14 180° | 5.72 |
| 4 | C1-O2-C3-O4 4°; O2-C3-O5-C6 81°; C3-O5-C6-O7 3°; O5-C6-C8-C9 88°; N11-C12-N13-C14 -179° | 6.73 |

COC(=O)OC(=O)c1cc(OC)no1:

| conformer | shape | ΔE (kJ/mol) |
| --- | --- | --- |
| 1 | C1-O2-C3-O4 4°; O2-C3-O5-C6 82°; C3-O5-C6-O7 2°; O5-C6-C8-C9 -180°; C9-C10-O11-C12 180° | 0.00 |
| 2 | C1-O2-C3-O4 -1°; O2-C3-O5-C6 143°; C3-O5-C6-O7 -23°; O5-C6-C8-C9 176°; C9-C10-O11-C12 180° | 0.35 |
| 3 | C1-O2-C3-O4 5°; O2-C3-O5-C6 78°; C3-O5-C6-O7 3°; O5-C6-C8-C9 0°; C9-C10-O11-C12 -179° | 0.64 |
| 4 | C1-O2-C3-O4 -1°; O2-C3-O5-C6 144°; C3-O5-C6-O7 -23°; O5-C6-C8-C9 -4°; C9-C10-O11-C12 -179° | 1.15 |
| 5 | C1-O2-C3-O4 3°; O2-C3-O5-C6 82°; C3-O5-C6-O7 1°; O5-C6-C8-C9 -179°; C9-C10-O11-C12 0° | 15.43 |

COC(=O)OC(=O)c1ccc2nnc(C=O)cc2c1C(=O)O:

| conformer | shape | ΔE (kJ/mol) |
| --- | --- | --- |
| 1 | C1-O2-C3-O4 3°; O2-C3-O5-C6 88°; C3-O5-C6-O7 -12°; O5-C6-C8-C9 134°; N13-C14-C15-O16 179° | 0.00 |
| 2 | C1-O2-C3-O4 1°; O2-C3-O5-C6 -134°; C3-O5-C6-O7 16°; O5-C6-C8-C9 -14°; N13-C14-C15-O16 179° | 2.62 |
| 3 | C1-O2-C3-O4 -1°; O2-C3-O5-C6 162°; C3-O5-C6-O7 -35°; O5-C6-C8-C9 162°; N13-C14-C15-O16 -180° | 3.60 |
| 4 | C1-O2-C3-O4 5°; O2-C3-O5-C6 67°; C3-O5-C6-O7 13°; O5-C6-C8-C9 -159°; N13-C14-C15-O16 179° | 4.48 |
| 5 | C1-O2-C3-O4 2°; O2-C3-O5-C6 -168°; C3-O5-C6-O7 -137°; O5-C6-C8-C9 36°; N13-C14-C15-O16 -178° | 8.74 |

COC(=O)OC(=O)c1ccccc1:

| conformer | shape | ΔE (kJ/mol) |
| --- | --- | --- |
| 1 | C1-O2-C3-O4 -5°; O2-C3-O5-C6 -81°; C3-O5-C6-O7 -2°; O5-C6-C8-C9 -179° | 0.00 |
| 2 | C1-O2-C3-O4 -1°; O2-C3-O5-C6 140°; C3-O5-C6-O7 -22°; O5-C6-C8-C9 -3° | 1.27 |
| 3 | C1-O2-C3-O4 1°; O2-C3-O5-C6 179°; C3-O5-C6-O7 -92°; O5-C6-C8-C9 -177° | 8.54 |

COC(=O)OC(=O)c1occc1NC(=O)N(C)[C@@H]1OC[C@@H](Br)O1:

| conformer | shape | ΔE (kJ/mol) |
| --- | --- | --- |
| 1 | C1-O2-C3-O4 -2°; O2-C3-O5-C6 149°; C3-O5-C6-O7 -27°; O5-C6-C8-O9 -3°; C11-C12-N13-C14 12°; hydrogen bond N13-H···O7 2.16 Å; hydrogen bond N13-H···O19 2.01 Å | 0.00 |
| 2 | C1-O2-C3-O4 1°; O2-C3-O5-C6 -146°; C3-O5-C6-O7 27°; O5-C6-C8-O9 3°; C11-C12-N13-C14 -1°; hydrogen bond N13-H···O7 2.05 Å | 4.97 |
| 3 | C1-O2-C3-O4 -2°; O2-C3-O5-C6 147°; C3-O5-C6-O7 -29°; O5-C6-C8-O9 -3°; C11-C12-N13-C14 -2°; hydrogen bond N13-H···O7 2.05 Å | 12.12 |